Isomers, computed (isolated molecules, 298.15 K, from a machine-learned potential, ±1 kJ/mol)

C12H15NO3S

isomer: ΔH relative to the lowest isomer listed (kJ/mol)
C=CO[C@H](/C=C/c1ccc(N)cc1)S(C)(=O)=O: 0.0
C=CO[C@H](/C=C\c1ccc(N)cc1)S(C)(=O)=O: 5.6

C9H10N2O2

N#C[C@H]1NCCC[C@@H]1C#CC(=O)O: 0.0
N#C[C@H]1NCCC[C@H]1C#CC(=O)O: 2.9

C8H16ClNO

CO/C(CC(C)(C)C)=N/CCl: 0.0
CO/C(CC(C)(C)C)=N\CCl: 22.6